## Enthalpies of homolysis, computed (isolated molecules, 298.15 K, some bonds left out, ±2 kJ/mol)

### C#CCCC(Br)(OC)OC

| bond | radicals formed | enthalpy of homolysis (kJ/mol) |
| --- | --- | --- |
| C-H | [C]#CCCC(Br)(OC)OC + [H] | 558 |
| C-C | [C]#C + [CH2]CC(Br)(OC)OC | 523 |
| C-H | C#CCCC(Br)(O[CH2])OC + [H] | 412 |
| C-O | C#CCC[C](Br)OC + C[O] | 374 |
| C-H | C#C[CH]CC(Br)(OC)OC + [H] | 371 |
| C-C | C#CC[CH2] + CO[C](Br)OC | 368 |
| C-Br | C#CCC[C](OC)OC + [Br] | 298 |

### CC(=O)N1CCC(C(F)(F)F)CC1

| bond | radicals formed | enthalpy of homolysis (kJ/mol) |
| --- | --- | --- |
| C-F | CC(=O)N1CCC([C](F)F)CC1 + [F] | 534 |
| C-H | CC(=O)N1C[CH]C(C(F)(F)F)CC1 + [H] | 424 |
| C-C | CC(=O)N1CC[CH]CC1 + F[C](F)F | 419 |
| C-H | CC(=O)N1CC[C](C(F)(F)F)CC1 + [H] | 417 |
| C-H | [CH2]C(=O)N1CCC(C(F)(F)F)CC1 + [H] | 415 |
| C-H | CC(=O)N1[CH]CC(C(F)(F)F)CC1 + [H] | 393 |
| C-N | C[C]=O + FC(F)(F)C1CC[N]CC1 | 382 |
| C-C | [CH3] + O=[C]N1CCC(C(F)(F)F)CC1 | 361 |

### CC(=O)OC1CCCC(N(C)C)C1

| bond | radicals formed | enthalpy of homolysis (kJ/mol) |
| --- | --- | --- |
| C-O | C[C]=O + CN(C)C1CCCC([O])C1 | 424 |
| C-H | CC(=O)OC1[CH]C(N(C)C)CCC1 + [H] | 421 |
| C-H | CC(=O)O[C]1CCCC(N(C)C)C1 + [H] | 419 |
| C-H | CC(=O)OC1[CH]CCC(N(C)C)C1 + [H] | 418 |
| C-H | CC(=O)OC1C[CH]CC(N(C)C)C1 + [H] | 416 |
| C-H | CC(=O)OC1CC[CH]C(N(C)C)C1 + [H] | 415 |
| C-H | [CH2]C(=O)OC1CCCC(N(C)C)C1 + [H] | 412 |
| C-C | [CH3] + CN(C)C1CCCC(O[C]=O)C1 | 392 |
| C-H | CC(=O)OC1CCC[C](N(C)C)C1 + [H] | 386 |
| C-H | [CH2]N(C)C1CCCC(OC(C)=O)C1 + [H] | 386 |
| C-O | CC([O])=O + CN(C)C1C[CH]CCC1 | 384 |
| C-N | CC(=O)OC1C[CH]CCC1 + C[N]C | 327 |
| C-N | C[N]C1CCCC(OC(C)=O)C1 + [CH3] | 325 |

### CC(=O)CC(=O)N(C)CCO

| bond | radicals formed | enthalpy of homolysis (kJ/mol) |
| --- | --- | --- |
| O-H | CC(=O)CC(=O)N(C)CC[O] + [H] | 445 |
| C-O | [CH2]CN(C)C(=O)CC(C)=O + [OH] | 406 |
| C-H | [CH2]C(=O)CC(=O)N(C)CCO + [H] | 402 |
| C-H | CC(=O)CC(=O)N(C)[CH]CO + [H] | 396 |
| C-H | CC(=O)[CH]C(=O)N(C)CCO + [H] | 394 |
| C-H | [CH2]N(CCO)C(=O)CC(C)=O + [H] | 394 |
| C-N | C[N]C(=O)CC(C)=O + [CH2]CO | 392 |
| C-H | CC(=O)CC(=O)N(C)C[CH]O + [H] | 387 |
| C-N | CC(=O)C[C]=O + C[N]CCO | 387 |
| C-N | CC(=O)CC(=O)[N]CCO + [CH3] | 379 |
| C-C | [CH3] + CN(CCO)C(=O)C[C]=O | 364 |
| C-C | [CH2]N(C)C(=O)CC(C)=O + [CH2]O | 343 |
| C-C | [CH2]C(C)=O + CN([C]=O)CCO | 342 |
| C-C | C[C]=O + [CH2]C(=O)N(C)CCO | 338 |

### CSC(=O)CC=O

| bond | radicals formed | enthalpy of homolysis (kJ/mol) |
| --- | --- | --- |
| C-H | [CH2]SC(=O)CC=O + [H] | 401 |
| C-H | CSC(=O)[CH]C=O + [H] | 377 |
| C-H | CSC(=O)C[C]=O + [H] | 377 |
| C-S | [CH3] + O=CCC(=O)[S] | 329 |
| C-C | [CH2]C(=O)SC + [CH]=O | 321 |
| C-S | C[S] + O=[C]CC=O | 317 |
| C-C | CS[C]=O + [CH2]C=O | 310 |

### N=CC=CCCO

| bond | radicals formed | enthalpy of homolysis (kJ/mol) |
| --- | --- | --- |
| C-H | N=CC=[C]CCO + [H] | 450 |
| C-H | N=C[C]=CCCO + [H] | 445 |
| O-H | N=CC=CCC[O] + [H] | 440 |
| C-C | [CH]=N + [CH]=CCCO | 432 |
| C-C | [CH]=CC=N + [CH2]CO | 428 |
| C-H | N=[C]C=CCCO + [H] | 400 |
| C-O | [CH2]CC=CC=N + [OH] | 395 |
| C-H | N=CC=CC[CH]O + [H] | 386 |
| N-H | [N]=CC=CCCO + [H] | 380 |
| C-H | N=CC=C[CH]CO + [H] | 352 |
| C-C | [CH2]C=CC=N + [CH2]O | 287 |